Deprotonation enthalpies of O=[N+]([O-])c1cc(F)[nH]n1 (calculated, gas phase, 298.15 K, from a machine-learned potential, ±2 kJ/mol)

ion formed: atom; deprotonation enthalpy (kJ/mol)
O=[N+]([O-])c1cc(F)[n-]n1: N; 1349.5